**Tautomeric equilibria, computed (isolated molecules, 298.15 K, ±1.5 kJ/mol)**

tautomer A	tautomer B	ΔH (A to B) (kJ/mol)	ΔG (A to B) (kJ/mol)	B at equilibrium (%)
C#CC(=O)CF	C#CC(O)=CF	25	28	<1
C#CC(=O)C[N+](=O)[O-]	C#CC(O)=C[N+](=O)[O-]	-9	-3	76
C#CC(=O)C[N+](=O)[O-]	C#CC(=O)C=[N+]([O-])O	8	15	<1
C#CC(=O)C[N+](=O)[O-]	C#CC(O)=C=[N+]([O-])O	185	183	<1